Proton affinities (calculated, isolated molecules, 298.15 K, machine-learned potential, ±0.7 kcal/mol)

COC(CC#Cc1nnc2cccc(C#N)c2n1)c1csnn1

ion formed: atom | proton affinity (kcal/mol)
COC(CC#Cc1nc2c(C#N)cccc2n[nH+]1)c1csnn1: N | 225.5
COC(CC#Cc1nnc2cccc(C#N)c2n1)c1csn[nH+]1: N | 224.9
COC(CC#Cc1nnc2cccc(C#N)c2[nH+]1)c1csnn1: N | 221.6
COC(CC#Cc1nnc2cccc(C#N)c2n1)c1cs[nH+]n1: N | 220.5
COC(CC#Cc1n[nH+]c2cccc(C#N)c2n1)c1csnn1: N | 209.0
C[OH+]C(CC#Cc1nnc2cccc(C#N)c2n1)c1csnn1: O | 200.8
COC(CC#Cc1nnc2cccc(C#[NH+])c2n1)c1csnn1: N | 192.1

O=Cc1[nH]nnc1S(=O)(=O)NC12CCCCC1CCS2

O=Cc1[nH]n[nH+]c1S(=O)(=O)NC12CCCCC1CCS2: N | 213.7
O=Cc1[nH]nnc1S(=O)(=O)NC12CCCCC1CC[SH+]2: S | 209.3
O=S(=O)(NC12CCCCC1CCS2)c1nn[nH]c1C=[OH+]: O | 197.7
O=Cc1[nH][nH+]nc1S(=O)(=O)NC12CCCCC1CCS2: N | 196.2
O=Cc1[nH]nnc1S(=O)(=[OH+])NC12CCCCC1CCS2: O | 194.6